**Computed conformers (gas phase, atoms numbered as in the SMILES, hydrogens last, machine-learned potential, ±0.4 kJ/mol)**

C1CC[C@@H]2COO[C@@]23CCC[C@H]3C1

| conformer | shape | ΔE (kJ/mol) |
| --- | --- | --- |
| 1 | differs in other angles | 0.0 |
| 2 | differs in other angles | 10.1 |
| 3 | differs in other angles | 12.1 |
| 4 | differs in other angles | 13.8 |
| 5 | differs in other angles | 23.8 |

C1CC[C@@H]2COO[C@]23CCC[C@H]3C1

| conformer | shape | ΔE (kJ/mol) |
| --- | --- | --- |
| 1 | differs in other angles | 0.0 |
| 2 | differs in other angles | 2.3 |

N#CC[C@@H]1CN1[N+](=O)[O-]

| conformer | shape | ΔE (kJ/mol) |
| --- | --- | --- |
| 1 | C2-C3-C4-C5 -87°; C5-N6-N7-O8 -54° | 0.0 |
| 2 | C2-C3-C4-C5 -92°; C5-N6-N7-O8 -139° | 5.1 |
| 3 | C2-C3-C4-C5 -87°; C5-N6-N7-O8 33° | 9.1 |
| 4 | C2-C3-C4-C5 153°; C5-N6-N7-O8 36° | 11.2 |
| 5 | C2-C3-C4-C5 160°; C5-N6-N7-O8 45° | 11.5 |